Conformers, computed (isolated molecules, atoms numbered as in the SMILES, hydrogens last, ±0.4 kJ/mol)

CN(c1ccnc(Cl)c1)[C@H]1N[C@H](N)[C@@H](CCc2ccn[nH]2)N1

conformer: shape, energy above the lowest (kJ/mol)
- 1: C1-N2-C3-C4 20°; C1-N2-C10-N11 -48°; N11-C12-N13-H32 -51°; C12-C14-C15-C16 -62°; C14-C15-C16-C17 -61°; hydrogen bond N21-H···N13 2.12 Å, 0.00
- 2: C1-N2-C3-C4 -19°; C1-N2-C10-N11 -81°; N11-C12-N13-H32 -39°; C12-C14-C15-C16 -162°; C14-C15-C16-C17 -56°, 5.19
- 3: C1-N2-C3-C4 21°; C1-N2-C10-N11 -44°; N11-C12-N13-H32 -56°; C12-C14-C15-C16 171°; C14-C15-C16-C17 49°, 5.97
- 4: C1-N2-C3-C4 18°; C1-N2-C10-N11 -46°; N11-C12-N13-H32 68°; C12-C14-C15-C16 -179°; C14-C15-C16-C17 178°, 13.82
- 5: C1-N2-C3-C4 4°; C1-N2-C10-N11 -46°; N11-C12-N13-H32 154°; C12-C14-C15-C16 173°; C14-C15-C16-C17 -95°; hydrogen bond N21-H···N22 2.09 Å, 14.85

CN(c1ccnc(Cl)c1)[C@H]1N[C@@H](N)[C@H](CCc2ccn[nH]2)N1

- 1: C1-N2-C3-C4 167°; C1-N2-C10-N11 -88°; N11-C12-N13-H32 -69°; C12-C14-C15-C16 -170°; C14-C15-C16-C17 -49°; hydrogen bond N21-H···N22 2.24 Å, 0.00
- 2: C1-N2-C3-C4 -5°; C1-N2-C10-N11 -55°; N11-C12-N13-H32 53°; C12-C14-C15-C16 75°; C14-C15-C16-C17 -79°; hydrogen bond N21-H···N13 2.08 Å, 2.12
- 3: C1-N2-C3-C4 -7°; C1-N2-C10-N11 -73°; N11-C12-N13-H32 42°; C12-C14-C15-C16 172°; C14-C15-C16-C17 66°, 3.98
- 4: C1-N2-C3-C4 -14°; C1-N2-C10-N11 -89°; N11-C12-N13-H32 61°; C12-C14-C15-C16 72°; C14-C15-C16-C17 -177°, 13.61
- 5: C1-N2-C3-C4 165°; C1-N2-C10-N11 -67°; N11-C12-N13-H32 45°; C12-C14-C15-C16 -59°; C14-C15-C16-C17 -177°, 16.30